## Computed geometry and vibrations of C=CC[C@H](C)[N+](=O)[O-], C5H9NO2 (isolated molecules, Å, at the energy minimum)

Harmonic vibrations (cm^-1): 48, 70, 87, 195, 228, 275, 301, 376, 428, 528, 637, 654, 742, 873, 904, 935, 953, 974, 1014, 1044, 1096, 1148, 1191, 1261, 1305, 1330, 1348, 1383, 1402, 1425, 1458, 1483, 1498, 1510, 1616, 1697, 3046, 3055, 3102, 3120, 3137, 3146, 3148, 3156, 3243
Zero-point energy: 368.3 kJ/mol
Entropy at 298.15 K (vibrations below 60 cm^-1 counted as 60): 387.4 J/(mol K)
Rotational constants (GHz): 2.736, 1.717, 1.337

17
C5H9NO2
H 0.8506 -1.3797 -2.2626
H 0.5174 -1.6192 0.2127
N -1.3432 -0.7401 0.2506
H 1.7044 0.4037 -0.6801
H -0.6797 -2.1869 -1.9073
C 0.7274 0.4995 -0.2017
H 1.5526 0.2877 1.8360
C 0.2240 1.9025 1.7968
C 0.8841 0.8929 1.2336
H -0.6679 -0.4761 -2.3684
O -2.0921 0.1162 -0.1933
H 0.3480 2.1407 2.8428
C -0.1348 -1.2491 -1.8197
O -1.6168 -1.5163 1.1517
H 0.1614 1.2560 -0.7449
C 0.0261 -0.8431 -0.3686
H -0.4616 2.5114 1.2225